# Heats of reaction (computed, isolated molecules, 298.15 K, ±3 kJ/mol)

reaction                                                                                                 heat of reaction (kJ/mol)  ΔG (kJ/mol)  log10 K
CC(=O)OC1COC([N+](=O)[O-])C1 + chlorine, ClCl -> O=C(CCl)OC1COC([N+](=O)[O-])C1 + hydrogen chloride, Cl  -95                        -90          15.8
CC(=O)OC1COC([N+](=O)[O-])C1 + chlorine, ClCl -> CC(=O)OC1CC([N+](=O)[O-])OC1Cl + hydrogen chloride, Cl  -127                       -124         21.8